Calculated positions (bohr), relaxed positions (bohr), forces (hartree/bohr, ±0.00018) and work on the way back, half of force times distance (hartree), distorted molecules. Atoms in the order of the SMILES, hydrogens last

## C=C[C@H](CN)OC#N

16
positions, relaxed positions, forces, work
C 0.635 3.412 3.583 0.599 3.381 3.539 -0.0127 -0.0266 -0.0205 0.0011
C 0.456 2.388 1.241 0.470 2.438 1.211 0.0255 0.0524 0.0202 0.0012
C -0.541 -0.045 0.683 -0.614 -0.100 0.665 -0.0375 -0.0457 0.0155 0.0025
C 1.245 -1.841 -0.589 1.215 -1.876 -0.625 -0.0006 -0.0065 -0.0206 0.0005
N 0.070 -4.329 -0.963 0.054 -4.346 -0.955 -0.0026 0.0120 0.0168 0.0000
O -2.890 0.219 -0.900 -2.899 0.169 -0.944 0.0085 0.0053 -0.0139 0.0001
C -2.451 1.164 -3.139 -2.473 1.143 -3.133 -0.0152 -0.0337 0.0830 0.0008
N -2.076 1.971 -5.079 -2.120 1.994 -5.126 0.0127 0.0283 -0.0689 0.0017
H 1.425 5.236 3.902 1.435 5.205 3.902 0.0048 0.0081 0.0008 -0.0001
H -0.100 2.355 5.187 -0.128 2.341 5.144 0.0024 0.0039 -0.0015 0.0000
H 1.200 3.427 -0.375 1.198 3.496 -0.388 -0.0012 0.0012 0.0028 0.0000
H -1.365 -0.973 2.385 -1.385 -0.976 2.353 0.0074 0.0065 -0.0121 0.0001
H 1.841 -0.987 -2.403 1.872 -0.989 -2.380 0.0016 0.0001 0.0065 0.0001
H 2.907 -2.003 0.615 2.848 -2.064 0.619 -0.0008 -0.0026 -0.0006 0.0001
H -1.372 -4.273 -2.189 -1.391 -4.237 -2.202 -0.0064 0.0061 -0.0035 0.0002
H 1.285 -5.565 -1.679 1.317 -5.581 -1.680 0.0140 -0.0087 -0.0040 0.0003

Sum of the work: 0.0085 hartree. Energy above the relaxed shape: 0.0083 hartree

## O=C[C@H](/C=C\[C@@H]1CO1)C(F)(F)F

19
positions, relaxed positions, forces, work
O -3.452 -1.247 4.461 -3.788 -1.228 4.661 -0.1402 -0.0490 0.0620 0.0293
C -1.269 -1.043 4.667 -1.589 -0.662 4.537 -0.1510 -0.0139 -0.2603 0.0384
C -0.546 -0.295 2.220 -0.156 -0.467 2.049 0.1898 0.0273 -0.0700 0.0406
C -1.741 -1.085 -0.049 -1.679 -1.463 -0.119 -0.0451 -0.1022 -0.0125 0.0184
C -1.790 -0.089 -2.408 -2.058 -0.329 -2.338 -0.1244 -0.2390 0.0788 0.0481
C -0.983 2.077 -2.955 -1.090 2.129 -3.251 -0.0031 0.2134 -0.1284 0.0247
C 1.494 2.684 -3.883 1.531 2.444 -4.106 0.1379 -0.2576 -0.3144 0.0685
O 1.026 3.496 -1.973 0.696 3.497 -1.762 -0.0630 0.1657 0.3635 0.0488
C 2.259 -1.666 2.376 2.348 -1.837 2.290 -0.0754 -0.0991 -0.1546 0.0118
F 3.886 -1.882 0.202 3.749 -1.611 0.206 -0.0368 0.0128 0.0443 0.0043
F 1.564 -4.367 2.796 2.026 -4.310 2.720 0.0210 0.0482 0.0009 0.0062
F 3.433 -0.862 4.120 3.712 -0.918 4.215 0.0814 0.0402 0.1040 0.0152
H -0.449 -0.577 5.971 -0.491 -0.208 6.245 0.1678 0.0650 0.2734 0.0459
H 0.304 1.589 1.833 0.334 1.514 1.768 -0.0157 0.0041 0.0227 -0.0011
H -2.433 -3.248 0.353 -2.568 -3.276 0.197 0.0080 0.0566 -0.0226 0.0004
H -3.351 -1.412 -3.729 -3.251 -1.291 -3.698 0.0577 0.0489 0.0279 0.0063
H -2.280 3.405 -3.997 -2.500 3.328 -4.136 0.0058 -0.0129 0.0183 -0.0014
H 2.743 0.424 -3.804 2.816 0.866 -3.920 -0.0212 0.0608 -0.0086 0.0132
H 1.877 3.499 -5.634 1.953 3.819 -5.558 0.0064 0.0308 -0.0242 0.0043

Sum of the work: 0.4219 hartree. Energy above the relaxed shape: 0.3833 hartree